# Calculated reaction enthalpies from bond strengths (gas phase, 298.15 K, bond dissociation enthalpies in kcal/mol, machine-learned potential, ±0.5 kcal/mol)

COC(=O)OCF + S (hydrogen sulfide) → FCS + COC(=O)O; broken C-O in COC(=O)OCF 94.5, S-H in S (hydrogen sulfide) 90.9; formed C-S in FCS 75.8, O-H in COC(=O)O 110.2; ΔH 185.4 - 186.0 = -0.6 kcal/mol